Distorted molecules: computed positions (Å), displacements from the relaxed shape (Å), forces (kJ/mol/Å, ±0.9) and work on the way back, half of force times distance (kJ/mol); atoms in the order of the SMILES, hydrogens last

## CS[C@@H]1N[C@H]1C

C1: at (1.993, -1.764, -0.838); moved by (-0.048, -0.025, -0.016); force (153.6, -3.8, 55.6); work (4.1)
S2: at (0.247, -1.796, -0.428); moved by (-0.040, -0.021, -0.027); force (-25.3, 69.8, -12.3); work (0.1)
C3: at (-0.034, 0.008, -0.347); moved by (-0.026, 0.042, -0.043); force (-50.9, -403.8, 578.6); work (20.3)
N4: at (0.385, 0.726, 0.895); moved by (-0.004, 0.006, -0.003); force (-57.1, -26.4, -10.1); work (-0.1)
C5: at (-1.061, 0.434, 0.628); moved by (-0.026, -0.007, -0.018); force (112.3, 20.5, -5.1); work (1.5)
C6: at (-1.864, 1.634, 0.333); moved by (0.035, 0.010, 0.003); force (-102.4, 15.7, -236.1); work (2.1)
H7: at (2.397, -2.832, -0.839); moved by (0.025, -0.060, 0.059); force (-64.2, 143.2, -30.9); work (6.0)
H8: at (2.546, -1.227, -0.015); moved by (-0.068, 0.009, 0.032); force (-49.4, -50.7, -74.2); work (-0.3)
H9: at (2.213, -1.202, -1.781); moved by (0.018, 0.042, -0.003); force (-27.1, -80.2, 62.1); work (2.0)
H10: at (0.193, 0.434, -1.183); moved by (0.058, -0.077, 0.046); force (90.9, 280.8, -461.7); work (18.8)
H11: at (0.723, 0.100, 1.636); moved by (-0.018, 0.042, 0.053); force (-8.4, -2.1, -67.5); work (1.8)
H12: at (-1.501, -0.352, 1.248); moved by (-0.016, -0.022, -0.013); force (6.6, 24.6, -32.6); work (0.1)
H13: at (-2.191, 2.144, 1.185); moved by (0.032, 0.029, -0.062); force (-38.1, 64.8, 145.2); work (4.2)
H14: at (-1.336, 2.382, -0.304); moved by (0.004, 0.036, -0.043); force (-11.5, -73.3, 46.5); work (2.3)
H15: at (-2.789, 1.343, -0.234); moved by (-0.005, 0.024, -0.006); force (70.9, 21.2, 42.5); work (0.1)

Sum of the work: 62.9 kJ/mol. Energy above the relaxed shape: 61.3 kJ/mol

## C=C[C@@H](OC/C=C/C1CCC1)B(O)O

C1: at (1.424, -2.542, 1.387); moved by (0.025, -0.010, 0.004); force (20.3, -9.1, -81.4); work (-0.1)
C2: at (0.706, -2.278, 2.466); moved by (0.000, -0.008, -0.023); force (-30.7, -2.5, 85.0); work (1.0)
C3: at (-0.451, -1.301, 2.565); moved by (-0.002, 0.009, -0.001); force (8.8, -110.2, -44.2); work (0.5)
O4: at (-0.577, -0.514, 1.396); moved by (0.010, -0.002, 0.000); force (-12.6, 59.9, -5.2); work (0.1)
C5: at (0.336, 0.596, 1.357); moved by (0.014, 0.012, 0.004); force (-54.9, -30.1, 51.2); work (0.5)
C6: at (0.124, 1.336, 0.105); moved by (-0.005, 0.032, 0.041); force (163.4, -20.3, -195.4); work (4.7)
C7: at (1.110, 1.456, -0.843); moved by (0.004, -0.010, -0.014); force (-130.9, -28.2, 190.8); work (1.5)
C8: at (1.016, 2.121, -2.144); moved by (0.003, -0.031, 0.009); force (44.5, 92.0, -87.4); work (1.8)
C9: at (-0.377, 2.521, -2.613); moved by (0.028, -0.013, 0.021); force (-135.1, 77.3, -70.9); work (3.1)
C10: at (-0.490, 1.186, -3.396); moved by (-0.019, -0.006, -0.002); force (68.7, -9.7, 41.3); work (0.7)
C11: at (1.063, 1.136, -3.353); moved by (-0.006, 0.003, -0.023); force (-31.4, -53.2, 79.5); work (0.9)
B12: at (-1.834, -2.129, 2.736); moved by (-0.014, -0.032, -0.009); force (118.1, 167.3, -85.5); work (3.1)
O13: at (-1.970, -2.899, 3.801); moved by (-0.002, 0.031, -0.008); force (-91.7, -145.4, 102.6); work (2.6)
O14: at (-2.808, -1.947, 1.830); moved by (0.007, -0.012, -0.010); force (-37.1, 37.6, -82.9); work (-0.1)
H15: at (1.209, -2.040, 0.447); moved by (0.034, -0.011, -0.005); force (4.1, -0.6, 11.9); work (0.0)
H16: at (2.215, -3.289, 1.365); moved by (0.017, -0.031, -0.024); force (-20.1, 18.7, 18.9); work (0.7)
H17: at (0.906, -2.817, 3.393); moved by (-0.023, -0.023, -0.018); force (-0.9, 8.4, -13.4); work (0.0)
H18: at (-0.277, -0.691, 3.445); moved by (0.026, -0.032, 0.005); force (-4.6, 37.6, 28.0); work (0.6)
H19: at (0.157, 1.249, 2.215); moved by (0.046, 0.006, 0.011); force (-15.6, -6.3, 16.9); work (0.3)
H20: at (1.332, 0.205, 1.449); moved by (-0.019, -0.022, 0.005); force (65.1, -3.5, -9.6); work (0.6)
H21: at (-0.869, 1.673, -0.110); moved by (-0.006, -0.024, 0.012); force (-34.6, 24.2, 4.7); work (0.2)
H22: at (2.083, 1.062, -0.597); moved by (0.002, 0.020, 0.004); force (21.5, -18.8, 6.7); work (0.2)
H23: at (1.763, 2.935, -2.191); moved by (0.003, -0.011, 0.006); force (-21.9, -32.7, 4.1); work (-0.2)
H24: at (-1.181, 2.720, -1.881); moved by (-0.014, -0.023, 0.006); force (50.7, 1.4, -23.5); work (0.4)
H25: at (-0.341, 3.386, -3.328); moved by (0.015, 0.013, -0.003); force (6.2, -70.7, 66.4); work (0.5)
H26: at (-0.929, 1.150, -4.379); moved by (0.008, -0.039, -0.002); force (-30.3, 19.1, -19.7); work (0.5)
H27: at (-0.930, 0.407, -2.763); moved by (-0.009, -0.005, 0.019); force (12.0, 11.4, -16.9); work (0.2)
H28: at (1.535, 0.188, -3.153); moved by (-0.001, 0.017, -0.025); force (5.9, -42.8, 10.0); work (0.5)
H29: at (1.528, 1.535, -4.228); moved by (0.002, -0.042, -0.015); force (14.3, 54.8, -49.0); work (0.8)
H30: at (-2.821, -3.373, 3.781); moved by (0.006, -0.017, -0.032); force (55.7, 29.2, 15.1); work (0.3)
H31: at (-2.537, -1.280, 1.167); moved by (-0.010, 0.023, -0.006); force (-6.8, -54.5, 52.2); work (0.7)

Sum of the work: 26.4 kJ/mol. Energy above the relaxed shape: 26.3 kJ/mol

## C=C(C)CC=C=CN

C1: at (-1.080, -1.377, 2.596); moved by (-0.069, -0.017, 0.015); force (91.9, 174.0, -114.1); work (5.5)
C2: at (-0.552, -0.456, 1.793); moved by (-0.010, -0.015, 0.058); force (33.3, 172.8, -116.1); work (4.8)
C3: at (-1.016, 1.083, 1.774); moved by (-0.015, 0.098, 0.013); force (-46.9, -510.8, 216.6); work (23.3)
C4: at (0.534, -0.816, 0.720); moved by (0.056, -0.027, 0.039); force (-301.2, 222.8, -7.1); work (11.6)
C5: at (-0.066, -0.647, -0.664); moved by (0.042, 0.061, 0.045); force (-206.2, -163.7, -120.2); work (12.0)
C6: at (0.278, 0.188, -1.618); moved by (0.001, 0.047, 0.012); force (-37.1, -222.4, 261.6); work (3.7)
C7: at (0.747, 0.984, -2.478); moved by (0.051, -0.026, 0.040); force (-17.5, 439.3, -297.4); work (12.1)
N8: at (1.800, 0.832, -3.392); moved by (0.013, 0.002, 0.001); force (-5.2, 89.6, -24.3); work (0.0)
H9: at (-0.681, -2.328, 2.559); moved by (-0.020, 0.055, 0.010); force (35.0, -191.7, 19.4); work (5.5)
H10: at (-1.777, -1.061, 3.297); moved by (-0.027, 0.048, -0.032); force (-123.6, 4.7, 119.5); work (0.1)
H11: at (-1.715, 1.185, 2.593); moved by (0.039, 0.039, 0.062); force (-30.4, 35.9, -13.7); work (0.3)
H12: at (-0.163, 1.586, 1.959); moved by (-0.005, -0.066, 0.005); force (253.9, 211.7, 40.9); work (7.5)
H13: at (-1.390, 1.216, 0.839); moved by (0.029, -0.058, 0.043); force (-120.6, 94.1, -238.4); work (9.6)
H14: at (1.320, -0.091, 0.745); moved by (-0.006, 0.013, 0.001); force (92.2, -8.8, 45.7); work (0.3)
H15: at (0.738, -1.821, 0.869); moved by (-0.108, -0.021, 0.011); force (113.2, -170.1, 23.4); work (4.2)
H16: at (-0.960, -1.354, -0.984); moved by (-0.039, 0.044, -0.061); force (170.1, 119.5, 100.4); work (3.8)
H17: at (0.259, 2.002, -2.617); moved by (0.025, 0.015, -0.045); force (54.2, -119.6, 45.5); work (1.2)
H18: at (2.044, -0.111, -3.450); moved by (-0.026, 0.024, 0.015); force (69.8, -151.3, -34.0); work (3.0)
H19: at (1.685, 1.238, -4.328); moved by (0.076, 0.032, -0.017); force (-25.0, -25.9, 92.3); work (2.1)

Sum of the work: 110.7 kJ/mol. Energy above the relaxed shape: 114.8 kJ/mol

## CS[C@@H]1C[C@H]1/C=C\S(C)(=O)=O

C1: at (1.570, -2.482, -1.264); moved by (0.034, -0.013, -0.012); force (-298.2, 276.0, 88.8); work (7.4)
S2: at (2.775, -1.557, -0.076); moved by (0.044, 0.080, 0.113); force (-197.4, -13.7, -182.9); work (15.2)
C3: at (2.058, 0.061, -0.452); moved by (-0.117, 0.032, -0.056); force (39.7, 13.2, 157.9); work (6.5)
C4: at (2.011, 1.021, 0.742); moved by (-0.153, 0.096, -0.056); force (135.3, -423.2, 103.6); work (33.6)
C5: at (0.741, 0.513, 0.233); moved by (-0.110, 0.092, -0.010); force (298.9, 270.9, -368.2); work (2.1)
C6: at (-0.102, 1.379, -0.625); moved by (-0.104, 0.025, -0.128); force (800.8, -248.1, 377.6); work (68.9)
C7: at (-1.313, 1.353, -0.493); moved by (0.013, 0.045, 0.174); force (-860.1, 368.5, -552.8); work (45.4)
S8: at (-2.276, 0.057, -0.029); moved by (0.095, 0.014, 0.015); force (-440.1, -253.7, -284.4); work (24.8)
C9: at (-2.712, 0.685, 1.583); moved by (-0.082, 0.189, -0.061); force (926.4, -1752.0, 60.7); work (205.4)
O10: at (-1.366, -1.236, -0.109); moved by (0.304, -0.026, -0.063); force (-373.5, 418.5, 94.5); work (65.2)
O11: at (-3.681, 0.185, -0.827); moved by (-0.059, 0.018, -0.095); force (524.8, -89.0, 255.1); work (28.4)
H12: at (0.340, -2.219, -0.891); moved by (-0.182, 0.056, 0.017); force (375.6, -92.1, -94.8); work (37.6)
H13: at (1.743, -3.518, -1.292); moved by (-0.002, 0.017, -0.105); force (27.6, -122.8, 37.1); work (3.0)
H14: at (1.629, -2.104, -2.314); moved by (-0.023, 0.044, -0.029); force (28.7, -0.5, 93.2); work (1.7)
H15: at (2.312, 0.484, -1.395); moved by (-0.084, -0.004, -0.045); force (-1.0, 16.5, -58.1); work (-1.3)
H16: at (2.432, 1.915, 0.667); moved by (0.024, -0.050, 0.024); force (88.0, 396.1, -84.4); work (9.9)
H17: at (2.524, 0.519, 1.597); moved by (0.042, 0.014, -0.142); force (-117.6, 30.4, -32.4); work (0.0)
H18: at (0.407, -0.256, 0.718); moved by (0.042, 0.119, -0.067); force (-248.3, -368.2, 262.5); work (35.9)
H19: at (0.381, 2.217, -0.915); moved by (-0.139, 0.033, 0.054); force (140.9, 226.1, -167.1); work (10.6)
H20: at (-1.707, 2.157, -1.434); moved by (0.152, 0.101, -0.200); force (-34.8, -222.7, 315.1); work (45.4)
H21: at (-1.488, 0.326, 2.110); moved by (0.187, -0.168, -0.053); force (-358.0, 193.4, -86.8); work (47.4)
H22: at (-3.180, 1.396, 1.786); moved by (-0.082, -0.080, 0.107); force (-621.2, 1143.8, 215.1); work (8.8)
H23: at (-3.365, -0.268, 2.102); moved by (-0.071, -0.009, 0.041); force (163.6, 232.6, -149.4); work (9.9)

Sum of the work: 711.7 kJ/mol. Energy above the relaxed shape: 771.0 kJ/mol

## N#Cc1ccc(C/C=C\C(F)F)cc1

N1: at (3.301, 0.292, 4.469); moved by (-0.006, 0.001, -0.016); force (396.0, 9.7, 405.7); work (4.4)
C2: at (2.512, 0.258, 3.685); moved by (0.007, -0.011, 0.036); force (-458.7, 3.6, -494.2); work (10.5)
C3: at (1.506, 0.264, 2.607); moved by (-0.002, 0.021, -0.011); force (19.5, -49.9, 162.6); work (1.4)
C4: at (0.146, 0.039, 2.971); moved by (-0.023, -0.011, 0.018); force (125.5, 68.6, -126.9); work (3.0)
C5: at (-0.797, 0.063, 1.964); moved by (-0.005, 0.035, 0.014); force (43.0, -16.9, 35.9); work (0.2)
C6: at (-0.420, 0.227, 0.625); moved by (0.013, 0.031, 0.010); force (-110.4, -40.0, -11.4); work (1.4)
C7: at (-1.496, 0.175, -0.445); moved by (-0.024, 0.012, 0.037); force (207.4, -97.6, -135.2); work (5.6)
C8: at (-1.269, -1.013, -1.396); moved by (-0.012, 0.009, -0.018); force (-45.4, -64.8, 221.3); work (2.0)
C9: at (-0.815, -1.010, -2.627); moved by (0.028, -0.003, 0.018); force (1.2, 24.0, -102.2); work (0.9)
C10: at (-0.510, 0.215, -3.400); moved by (0.033, -0.008, 0.028); force (-242.2, -39.2, -118.9); work (5.5)
F11: at (0.766, 0.433, -3.443); moved by (-0.038, -0.027, -0.010); force (255.0, 62.3, 10.2); work (5.7)
F12: at (-0.892, 0.007, -4.737); moved by (0.017, -0.032, -0.014); force (0.2, 11.5, 89.8); work (0.8)
C13: at (0.901, 0.381, 0.274); moved by (-0.012, -0.002, -0.018); force (129.7, 23.3, 175.5); work (2.4)
C14: at (1.910, 0.422, 1.294); moved by (0.029, 0.011, 0.012); force (-221.7, -13.9, -91.7); work (3.8)
H15: at (-0.129, -0.061, 3.992); moved by (-0.017, 0.018, 0.004); force (-9.2, -15.2, 58.0); work (-0.1)
H16: at (-1.816, -0.078, 2.268); moved by (0.016, 0.038, 0.058); force (-40.8, 0.1, -28.9); work (1.2)
H17: at (-2.457, 0.119, -0.054); moved by (0.006, 0.018, -0.022); force (-157.1, -14.3, 91.7); work (1.6)
H18: at (-1.430, 1.066, -1.020); moved by (-0.001, -0.029, 0.023); force (-5.4, 88.9, -43.4); work (1.8)
H19: at (-1.418, -2.013, -0.939); moved by (0.000, -0.025, -0.026); force (-0.7, 73.3, -19.8); work (0.7)
H20: at (-0.665, -1.929, -3.171); moved by (0.013, 0.004, 0.010); force (8.1, -12.8, 0.2); work (0.0)
H21: at (-1.044, 1.109, -3.070); moved by (-0.013, -0.016, 0.000); force (12.4, -8.1, -2.8); work (0.0)
H22: at (1.206, 0.515, -0.735); moved by (0.003, 0.012, 0.009); force (5.8, -1.0, -68.0); work (0.3)
H23: at (2.917, 0.584, 1.024); moved by (-0.004, 0.023, -0.008); force (87.8, 8.4, -7.3); work (0.0)

Sum of the work: 53.2 kJ/mol. Energy above the relaxed shape: 52.2 kJ/mol